Relaxed molecules: calculated positions (Å); atoms in the order of the SMILES, hydrogens last

{"atoms": ["C", "C", "C", "C", "O", "N", "C", "C", "S", "C", "O", "O", "H", "H", "H", "H", "H", "H", "H", "H", "H", "H", "H", "H", "H"],
 "positions": [[-0.31, 3.316, -1.466], [0.102, 2.05, -1.527], [-0.794, 0.872, -1.285], [-0.992, 0.045, -2.549], [-1.886, -1.024, -2.334], [-0.265, -0.012, -0.25], [-0.487, 0.263, 1.06], [0.189, -0.195, 2.139], [1.594, -1.196, 2.044], [1.011, -2.826, 2.401], [2.501, -0.832, 3.091], [2.052, -1.209, 0.674], [0.366, 4.137, -1.65], [-1.338, 3.558, -1.23], [1.138, 1.826, -1.758], [-1.773, 1.217, -0.948], [-1.421, 0.67, -3.327], [-0.017, -0.315, -2.9], [-1.593, -1.475, -1.537], [0.634, -0.444, -0.435], [-1.337, 0.911, 1.241], [-0.114, 0.085, 3.135], [0.277, -3.112, 1.654], [0.583, -2.833, 3.4], [1.881, -3.478, 2.356]]}

SMILES: C=C[C@@H](CO)N/C=C\S(C)(=O)=O

{"atoms": ["O", "C", "O", "C", "C", "O", "C", "C", "C", "C", "C", "C", "F", "C", "C", "H", "H", "H", "H", "H", "H", "H", "H", "H", "H", "H"],
 "positions": [[3.052, 2.64, 2.679], [1.994, 3.038, 2.253], [1.642, 4.333, 2.3], [0.93, 2.183, 1.627], [1.412, 0.757, 1.369], [1.774, 0.124, 2.583], [0.325, -0.054, 0.744], [0.352, -0.457, -0.529], [-0.686, -1.221, -1.229], [-1.945, -1.48, -0.673], [-2.894, -2.219, -1.362], [-2.578, -2.699, -2.621], [-3.496, -3.414, -3.292], [-1.353, -2.463, -3.212], [-0.413, -1.719, -2.506], [2.371, 4.801, 2.729], [0.075, 2.167, 2.305], [0.6, 2.66, 0.704], [2.271, 0.795, 0.689], [2.497, 0.643, 2.952], [-0.505, -0.297, 1.398], [1.227, -0.215, -1.124], [-2.192, -1.096, 0.306], [-3.867, -2.422, -0.94], [-1.145, -2.854, -4.196], [0.554, -1.528, -2.952]]}

SMILES: O=C(O)C[C@@H](O)/C=C/c1ccc(F)cc1

{"atoms": ["N", "C", "C", "O", "N", "C", "C", "C", "C", "C", "C", "C", "C", "C", "C", "C", "H", "H", "H", "H", "H", "H", "H", "H", "H", "H", "H", "H", "H", "H", "H", "H", "H", "H"],
 "positions": [[0.223, -0.839, 1.679], [1.2, 0.207, 1.376], [0.69, 1.116, 0.262], [1.46, 1.738, -0.455], [-0.654, 1.19, 0.164], [-1.295, 1.84, -0.959], [-1.005, 1.143, -2.297], [-1.233, -0.339, -2.215], [-0.158, -1.207, -2.02], [-0.363, -2.575, -1.868], [-1.652, -3.095, -1.906], [-2.732, -2.239, -2.106], [-2.521, -0.874, -2.258], [1.457, 1.019, 2.618], [2.56, 0.583, 3.546], [2.714, 1.826, 2.711], [0.486, -1.311, 2.534], [0.192, -1.531, 0.94], [2.16, -0.177, 1.015], [-1.158, 0.508, 0.709], [-2.366, 1.841, -0.76], [-0.955, 2.873, -1.013], [-1.646, 1.589, -3.06], [0.031, 1.341, -2.57], [0.846, -0.802, -1.993], [0.482, -3.234, -1.727], [-1.816, -4.157, -1.791], [-3.737, -2.637, -2.147], [-3.366, -0.215, -2.416], [0.566, 1.431, 3.072], [3.135, -0.286, 3.257], [2.409, 0.697, 4.608], [3.381, 1.792, 1.864], [2.661, 2.78, 3.212]]}

SMILES: N[C@@H](C(=O)NCCc1ccccc1)C1CC1

{"atoms": ["C", "C", "C", "C", "C", "C", "N", "O", "C", "C", "O", "H", "H", "H", "H", "H", "H", "H", "H", "H", "H", "H"],
 "positions": [[0.765, 1.018, -2.519], [1.288, -0.19, -2.271], [1.601, -1.168, -3.365], [1.649, -0.617, -0.911], [0.902, -0.498, 0.203], [-0.462, 0.0, 0.206], [-1.188, 0.285, 1.225], [-0.448, 0.121, 2.416], [-1.173, 0.379, 3.553], [-2.607, 0.784, 3.393], [-0.6, 0.258, 4.596], [0.603, 1.735, -1.727], [0.524, 1.321, -3.529], [1.347, -0.761, -4.341], [2.664, -1.417, -3.36], [1.053, -2.1, -3.221], [2.615, -1.102, -0.814], [1.305, -0.825, 1.149], [-0.981, 0.129, -0.735], [-3.016, 0.931, 4.385], [-2.679, 1.697, 2.809], [-3.161, 0.019, 2.857]]}

SMILES: C=C(C)/C=C\C=N/OC(C)=O

{"atoms": ["Cl", "C", "C", "N", "N", "N", "H", "H", "H", "H"],
 "positions": [[1.089, 1.024, 1.593], [0.725, 0.098, 0.075], [-0.459, 0.695, -0.661], [-1.605, -0.098, -0.172], [-1.191, -1.126, 0.388], [0.204, -1.202, 0.344], [1.653, 0.071, -0.479], [-0.374, 0.516, -1.734], [-0.617, 1.751, -0.475], [0.575, -1.728, 1.121]]}

SMILES: Cl[C@@H]1CN=NN1

{"atoms": ["F", "C", "O", "C", "O", "C", "C", "C", "C", "N", "C", "C", "H", "H", "H", "H", "H", "H", "H", "H", "H", "H"],
 "positions": [[-0.774, 3.708, -2.475], [-0.53, 2.368, -2.706], [-1.025, 1.608, -1.668], [-0.225, 1.665, -0.504], [0.98, 0.978, -0.661], [0.806, -0.43, -0.762], [0.393, -1.057, 0.544], [-0.621, -2.004, 0.602], [-0.94, -2.578, 1.829], [-0.332, -2.266, 2.973], [0.637, -1.347, 2.908], [1.032, -0.721, 1.734], [-1.065, 2.081, -3.605], [0.549, 2.255, -2.811], [0.04, 2.694, -0.271], [-0.838, 1.232, 0.285], [0.078, -0.67, -1.539], [1.777, -0.818, -1.069], [-1.161, -2.293, -0.289], [-1.726, -3.32, 1.895], [1.123, -1.103, 3.844], [1.82, 0.019, 1.744]]}

SMILES: FCOCOCc1ccncc1